Computed molecules in contact (gas phase, best geometry found, against the relaxed molecules far apart, machine-learned potential, ±0.4 kJ/mol)

{"pair": "C[C@@H](N)CC#N with F (hydrogen fluoride)", "binding_energy_kj_per_mol": 36, "closest_contact": "N···H 1.80 Å"}
{"pair": "N#CC/C=C/S with Br (hydrogen bromide)", "binding_energy_kj_per_mol": 20, "closest_contact": "N···H 2.07 Å"}
{"pair": "N=C(N)CBr with CSC (dimethyl sulfide)", "binding_energy_kj_per_mol": 23, "closest_contact": "H···H 2.76 Å"}
{"pair": "CC(=O)CCN with C#N (hydrogen cyanide)", "binding_energy_kj_per_mol": 32, "closest_contact": "N···H 2.08 Å"}
{"pair": "C#CCC=C=O with c1cc[nH]c1 (pyrrole)", "binding_energy_kj_per_mol": 26, "closest_contact": "H···N 2.59 Å"}
{"pair": "[NH4+] (ammonium) with BrBr (bromine)", "binding_energy_kj_per_mol": 38, "closest_contact": "H···Br 2.42 Å"}

16
C[C@@H](N)CC#N and F, binding energy 36 kJ/mol
C 1.3291 0.2074 -0.8877
C 0.8441 -0.3363 0.4420
N 1.8798 -0.1405 1.4496
C -0.3934 0.4236 0.9328
C -1.5353 0.2414 0.0420
N -2.4182 0.0784 -0.6810
H 1.6101 1.2547 -0.7803
H 0.5571 0.1236 -1.6507
H 2.2008 -0.3485 -1.2308
H 0.5651 -1.3885 0.3137
H 1.6674 -0.6523 2.2961
H 2.7665 -0.4885 1.1100
H -0.1593 1.4855 1.0017
H -0.6812 0.0818 1.9271
F -4.4612 -0.3459 -2.4469
H -3.7715 -0.1958 -1.8379

13
N#CC/C=C/S and Br, binding energy 20 kJ/mol
N -1.1350 -1.1167 -1.2561
C -0.4672 -0.1754 -1.2481
C 0.3842 1.0103 -1.2025
C 0.9237 1.2925 0.1743
C 0.6316 0.5747 1.2585
S 1.2291 1.0009 2.8504
H 1.2025 0.8648 -1.9095
H -0.1986 1.8578 -1.5674
H 1.5831 2.1487 0.2434
H -0.0225 -0.2853 1.2023
H 0.9258 -0.1604 3.4347
Br -2.8681 -4.1257 -0.8958
H -2.1885 -2.8862 -1.0840

19
N=C(N)CBr and CSC, binding energy 23 kJ/mol
N 1.4442 -1.1686 -1.4158
C 1.3498 0.0954 -1.5710
N 2.4753 0.8755 -1.6748
C 0.0452 0.8132 -1.7780
Br -0.1667 2.3191 -0.5504
H 0.5202 -1.5896 -1.4066
H 3.3216 0.4113 -1.3913
H 2.3891 1.8280 -1.3646
H -0.0124 1.2436 -2.7730
H -0.7888 0.1526 -1.5755
C 0.1276 -0.9649 1.7481
S -1.3986 -1.3690 0.8842
C -2.4847 -0.1693 1.6717
H 0.3880 0.0800 1.5874
H 0.9117 -1.5908 1.3294
H 0.0264 -1.1658 2.8127
H -3.4770 -0.2980 1.2465
H -2.5323 -0.3467 2.7442
H -2.1387 0.8439 1.4769